**Computed effects of one substituent (gas phase, 298.15 K, machine-learned potential, ±2 kJ/mol)**

Deprotonation enthalpy:

| substituent | molecule | product | deprotonation enthalpy (kJ/mol) |
| --- | --- | --- | --- |
| cyano | CC(=O)OCC(C#N)CO | CC(=O)OCC(C#N)C[O-] | 1499.0 |
| bromo | CC(=O)OCC(Br)CO | CC(=O)OCC(Br)C[O-] | 1517.9 |
| 2-furyl | CC(=O)OCC(CO)c1ccco1 | CC(=O)OCC(C[O-])c1ccco1 | 1535.3 |
| isopropyl | CC(=O)OCC(CO)C(C)C | CC(=O)OCC(C[O-])C(C)C | 1554.3 |
| methyl | CC(=O)OCC(C)CO | CC(=O)OCC(C)C[O-] | 1560.0 |
| H | CC(=O)OCCCO | CC(=O)OCCC[O-] | 1564.5 |

Proton affinity:

| substituent | molecule | product | proton affinity (kJ/mol) |
| --- | --- | --- | --- |
| trifluoromethyl | O=C1CC(C(F)(F)F)N1 | [OH+]=C1CC(C(F)(F)F)N1 | 820.3 |
| hydroxy | O=C1CC(O)N1 | OC1CC(=[OH+])N1 | 851.2 |
| carbamoyl | NC(=O)C1CC(=O)N1 | NC(=O)C1CC(=[OH+])N1 | 852.8 |
| 4-(trifluoromethyl)phenyl | O=C1CC(c2ccc(C(F)(F)F)cc2)N1 | [OH+]=C1CC(c2ccc(C(F)(F)F)cc2)N1 | 854.9 |
| silyl | O=C1CC([SiH3])N1 | [OH+]=C1CC([SiH3])N1 | 867.1 |
| methyl | CC1CC(=O)N1 | CC1CC(=[OH+])N1 | 871.2 |
| aminomethyl | NCC1CC(=O)N1 | NCC1CC(=[OH+])N1 | 881.4 |
| 4-aminophenyl | Nc1ccc(C2CC(=O)N2)cc1 | Nc1ccc(C2CC(=[OH+])N2)cc1 | 890.4 |

| substituent | molecule | product | proton affinity (kJ/mol) |
| --- | --- | --- | --- |
| cyano | CSCSCC#N | CSC[SH+]CC#N | 780.5 |
| trifluoromethyl | CSCSCC(F)(F)F | CSC[SH+]CC(F)(F)F | 792.0 |
| formyl | CSCSCC=O | CSC[SH+]CC=O | 837.4 |
| methyl | CCSCSC | CC[SH+]CSC | 844.2 |
| methoxycarbonyl | COC(=O)CSCSC | COC(=O)C[SH+]CSC | 845.7 |
| ethyl | CCCSCSC | CCC[SH+]CSC | 848.0 |
| isopropyl | CSCSCC(C)C | CSC[SH+]CC(C)C | 852.7 |
| tert-butyl | CSCSCC(C)(C)C | CSC[SH+]CC(C)(C)C | 856.5 |